Conformers, calculated (isolated molecules, atoms numbered as in the SMILES, hydrogens last, from a machine-learned potential, ±0.1 kcal/mol)

NC(=O)/C=C\C=C\Cc1ccccc1

conformer: shape, relative energy (kcal/mol)
1: H15-N1-C2-O3 -176°; N1-C2-C4-C5 180°; C4-C5-C6-C7 -179°; C6-C7-C8-C9 120°; C7-C8-C9-C10 -67°, 0.00
2: H15-N1-C2-O3 -166°; N1-C2-C4-C5 -173°; C4-C5-C6-C7 -179°; C6-C7-C8-C9 5°; C7-C8-C9-C10 -90°, 0.65
3: H15-N1-C2-O3 -9°; N1-C2-C4-C5 37°; C4-C5-C6-C7 -178°; C6-C7-C8-C9 -5°; C7-C8-C9-C10 90°, 1.58
4: H15-N1-C2-O3 -11°; N1-C2-C4-C5 39°; C4-C5-C6-C7 -176°; C6-C7-C8-C9 119°; C7-C8-C9-C10 -66°, 2.14
5: H15-N1-C2-O3 -11°; N1-C2-C4-C5 38°; C4-C5-C6-C7 -178°; C6-C7-C8-C9 -120°; C7-C8-C9-C10 64°, 2.25

NCOC(=O)OCCC(=O)O

1: H12-N1-C2-O3 60°; N1-C2-O3-C4 179°; C2-O3-C4-O5 -1°; O3-C4-O6-C7 -180°; C4-O6-C7-C8 -79°, 0.00
2: H12-N1-C2-O3 -61°; N1-C2-O3-C4 -178°; C2-O3-C4-O5 0°; O3-C4-O6-C7 -178°; C4-O6-C7-C8 178°, 0.16
3: H12-N1-C2-O3 60°; N1-C2-O3-C4 178°; C2-O3-C4-O5 -1°; O3-C4-O6-C7 179°; C4-O6-C7-C8 -81°, 0.18
4: H12-N1-C2-O3 -61°; N1-C2-O3-C4 -178°; C2-O3-C4-O5 -1°; O3-C4-O6-C7 -178°; C4-O6-C7-C8 80°, 0.45
5: H12-N1-C2-O3 -61°; N1-C2-O3-C4 180°; C2-O3-C4-O5 1°; O3-C4-O6-C7 179°; C4-O6-C7-C8 -92°, 1.61